Conformers (computed, isolated molecules, atoms numbered as in the SMILES, hydrogens last, ±0.4 kJ/mol)

Nc1ccc(C/C(C=O)=N/O)cc1

conformer: shape, energy above the lowest (kJ/mol)
- 1: H14-N1-C2-C3 -27°; C4-C5-C6-C7 76°; C5-C6-C7-C8 75°; C6-C7-C8-O9 9°; C7-N10-O11-H21 -180°, 0.0
- 2: H14-N1-C2-C3 27°; C4-C5-C6-C7 81°; C5-C6-C7-C8 75°; C6-C7-C8-O9 11°; C7-N10-O11-H21 180°, 0.2

Nc1ccc(C/C(C=O)=N\O)cc1

- 1: H14-N1-C2-C3 -157°; C4-C5-C6-C7 94°; C5-C6-C7-C8 89°; C6-C7-C8-O9 2°; C7-N10-O11-H21 -179°, 0.0
- 2: H14-N1-C2-C3 -157°; C4-C5-C6-C7 -93°; C5-C6-C7-C8 -90°; C6-C7-C8-O9 -2°; C7-N10-O11-H21 179°, 0.0

CN(C)[C@@H]1C(=O)N[C@H]1[N+](=O)[O-]

- 1: C1-N2-C4-C5 177°; N7-C8-N9-O10 -174°, 0.0
- 2: C1-N2-C4-C5 172°; N7-C8-N9-O10 -176°, 0.5

CC(=O)Nc1ccc2cccc(C#N)c2c1

- 1: C1-C2-N4-C5 178°; C2-N4-C5-C6 2°, 0.0
- 2: C1-C2-N4-C5 -178°; C2-N4-C5-C6 179°, 4.6
- 3: C1-C2-N4-C5 -2°; C2-N4-C5-C6 179°, 13.3
- 4: C1-C2-N4-C5 0°; C2-N4-C5-C6 0°, 19.6